Reaction enthalpies from bond strengths, computed (gas phase, 298.15 K, bond dissociation enthalpies in kJ/mol, machine-learned potential, ±1.8 kJ/mol):

CN=C(C)OC + O -> CO + CN=C(C)O
Broken: C-O in CN=C(C)OC 298.6, O-H in O 496.4
Formed: C-O in CO 384.1, O-H in CN=C(C)O 393.0
ΔH = 795.0 - 777.1 = 17.9 kJ/mol